Enthalpies of isomers (computed, isolated molecules, 298.15 K, ±0.2 kcal/mol)

C12H21NO2S:

| isomer | relative enthalpy (kcal/mol) |
| --- | --- |
| CS[C@@H]1NC[C@@]2(O[C@H]3CCCO3)CCC[C@@H]12 | 0.0 |
| CS[C@@H]1NC[C@]2(O[C@@H]3CCCO3)CCC[C@@H]12 | 9.2 |
| CS[C@@H]1NC[C@@]2(O[C@H]3CCCO3)CCC[C@H]12 | 10.0 |
| CS[C@@H]1NC[C@@]2(O[C@@H]3CCCO3)CCC[C@H]12 | 10.9 |

C8H10N2:

| isomer | relative enthalpy (kcal/mol) |
| --- | --- |
| N#CC[C@@H]1CC[C@H]1CC#N | 0.0 |
| N#CC[C@@H]1CC[C@@H]1CC#N | 1.8 |